## Calculated proton affinities (gas phase, 298.15 K, ±0.5 kcal/mol)

### CC(C)c1cscc1S(C)(=O)=O

ion formed: atom | proton affinity (kcal/mol)
CC(C)c1cscc1S(C)(=O)=[OH+]: O | 198.5

### CCc1cscc1C#N

CCc1cscc1C#[NH+]: N | 195.7

### CCc1cscc1C(=O)O

CCc1cscc1C(O)=[OH+]: O | 201.5